Isomers of C11H11BrF3NO, computed (gas phase, 298.15 K, ±3 kJ/mol)

isomer	ΔH relative to the lowest isomer listed (kJ/mol)
NC(=O)[C@@H](Br)CCc1ccc(C(F)(F)F)cc1	0
CN(Cc1ccc(C(F)(F)F)cc1)C(=O)CBr	63